**Calculated geometry (gas phase, Å, at the energy minimum)**

28
C9H18O
C -2.14 -1.35 -1.74
H 0.71 -0.81 1.50
C 0.81 1.35 1.08
C -0.61 -0.16 -0.13
H 2.22 2.83 1.74
H -2.98 -1.28 -1.04
C 0.32 2.12 -0.16
H 0.18 -2.80 0.38
C 0.70 -0.12 0.66
H 0.13 1.52 1.92
H -1.44 -0.10 0.59
H 2.68 0.17 2.51
H -0.13 0.93 -1.93
C -0.57 1.14 -0.95
O 2.64 1.11 2.69
H 1.18 2.43 -0.76
H 1.53 -0.38 -0.01
H -0.00 -1.47 -1.69
C -0.78 -2.68 -0.11
H -0.96 -3.57 -0.72
H -0.21 3.03 0.13
C 2.20 1.77 1.51
C -0.82 -1.42 -0.97
H -2.17 -0.49 -2.40
H -2.28 -2.25 -2.34
H -1.55 -2.64 0.66
H -1.57 1.54 -1.13
H 2.90 1.59 0.69
SMILES: CC(C)[C@@H]1CC[C@H](CO)C1

24
C8H15Cl
C 0.04 -0.12 0.28
H -1.36 -0.70 -1.26
H 1.70 -2.82 -0.78
H 1.72 -0.00 -1.11
C 0.94 2.20 0.60
H 2.12 -0.78 0.40
H -1.67 2.91 0.39
H -1.96 -1.06 0.36
H -1.57 1.67 1.65
H -2.36 1.31 0.11
H -0.19 1.51 -1.08
H 0.09 -0.25 1.36
H 0.98 2.08 1.69
C -1.07 -1.03 -0.26
C -0.40 -2.38 -0.40
H -0.96 -3.10 -0.99
C -0.19 1.37 0.01
C -1.53 1.84 0.57
H 1.91 1.92 0.20
H 0.86 -1.95 -2.05
Cl -0.22 -3.15 1.23
C 0.97 -2.04 -0.97
C 1.34 -0.68 -0.35
H 0.80 3.26 0.39
SMILES: CC(C)[C@@H]1CC[C@@H](Cl)C1

28
C9H15F3O
H 1.18 0.56 1.44
H -2.51 1.92 -0.86
F 4.32 -0.67 -0.05
H -1.01 2.75 1.07
H -0.13 1.03 -0.60
H -2.29 2.29 2.18
C 1.53 -1.04 0.01
F 3.52 -1.58 -1.82
F 4.07 0.51 -1.84
H -3.73 1.47 0.33
C 0.63 -0.24 0.94
H -1.53 -1.63 -0.35
C 3.52 -0.45 -1.10
H 0.45 -2.81 -0.58
C 0.57 -1.78 -0.92
H 2.23 -1.69 0.53
C -2.85 1.12 -0.20
O 2.30 -0.06 -0.74
H -3.15 0.28 -0.83
C -1.74 0.74 0.77
H -0.66 1.67 2.42
H -1.15 -0.75 -1.82
C -0.77 -1.01 -0.84
H 0.97 -1.82 -1.93
H 0.23 -0.92 1.70
C -1.40 1.93 1.67
H -2.10 -0.08 1.41
C -0.51 0.23 0.03
SMILES: CC(C)[C@@H]1CC[C@@H](OC(F)(F)F)C1

35
C14H20O
H 1.00 -2.13 -2.22
C 1.15 1.04 0.28
H -0.70 3.22 2.18
C 0.33 0.73 1.54
H 0.21 -3.49 -4.10
H -1.21 1.21 3.77
H 0.06 1.85 4.81
H -0.73 0.84 1.29
C -2.27 -1.20 -4.05
C 0.75 -1.36 0.34
H 1.58 -2.05 0.26
H -3.19 -0.94 -4.56
C 0.64 -0.75 1.75
O -0.30 0.11 -1.33
C -0.65 -0.73 -2.34
C 0.64 1.62 2.74
H -0.11 -1.26 2.36
C -0.37 -2.63 -3.80
H 1.71 1.52 2.95
H -0.15 -1.91 0.07
H 1.59 -0.84 2.28
H 2.21 1.08 0.55
C -0.14 1.18 3.97
C 0.92 -0.16 -0.62
H 1.72 -0.30 -1.34
H 0.95 3.45 1.59
C -1.83 -0.41 -3.00
C 0.35 3.09 2.43
H 0.57 3.72 3.29
H 0.12 0.17 4.28
C -1.54 -2.31 -4.46
H -2.39 0.46 -2.67
H -1.89 -2.92 -5.28
H 0.88 1.96 -0.22
C 0.09 -1.85 -2.73
SMILES: CC(C)[C@@H]1CC[C@@H](Oc2ccccc2)C1